Dissociation curves (calculated, gas phase, molecules kept rigid in the shapes that they have in contact, zero with the same shapes far apart, machine-learned potential, ±0.1 kcal/mol)

O=CCB(O)O and CC(C)=O, H···O:

distance (Å): energy (kcal/mol)
1.38: -5.9
1.58: -12.2
1.78: -13.5
1.98: -12.8
2.18: -11.3
2.48: -8.9
2.78: -6.9
3.28: -4.4
3.78: -2.8
4.78: -1.3
5.78: -0.6
7.78: -0.2

Br/C=C/Br and C1CCOC1, Br···C:

3.55: -2.8
3.75: -5.1
3.95: -5.6
4.15: -5.3
4.35: -4.7
4.65: -3.6
4.95: -2.7
5.45: -1.6
5.95: -1.0
6.95: -0.4
7.95: -0.2
9.95: 0.0

O=C1C[C@@H]([SiH3])N1 and CC(N)=O, H···O:

1.44: -5.9
1.64: -14.4
1.84: -16.3
2.04: -15.3
2.24: -13.3
2.54: -10.3
2.84: -7.7
3.34: -4.8
3.84: -3.2
4.84: -1.5
5.84: -0.8
7.84: -0.3

CC(=O)/N=C/Cl and ClC(Cl)Cl, C···Cl:

3.05: -2.8
3.25: -5.6
3.45: -6.2
3.65: -5.8
3.85: -5.1
4.15: -3.9
4.45: -2.9
4.95: -1.7
5.45: -1.0
6.45: -0.4
7.45: -0.2
9.45: 0.0

C#CC/C=N/O and CSC, H···S:

1.91: -2.0
2.11: -5.2
2.31: -5.9
2.51: -5.6
2.71: -4.8
3.01: -3.5
3.31: -2.5
3.81: -1.4
4.31: -0.8
5.31: -0.3
6.31: -0.1
8.31: 0.0

C#CC1=CCC1 and CF, C···C:

3.20: -1.1
3.40: -2.5
3.60: -2.8
3.80: -2.7
4.00: -2.3
4.30: -1.8
4.60: -1.3
5.10: -0.8
5.60: -0.5
6.60: -0.2
7.60: -0.1
9.60: 0.0